Torsional profiles, computed (isolated molecules, the rest relaxed at each angle, atoms numbered as in the SMILES, hydrogens last, machine-learned potential, ±0.004 eV)

Fc1ccc([C@@H]2CC[C@@H](c3cccs3)C2)cc1:

C4-C5-C6-C7 angle (degrees): relative energy (eV)
0: 0.022
30: 0.019
60: 0.000
90: 0.034
120: 0.037
150: 0.034
180: 0.023
210: 0.019
240: 0.001
270: 0.032
300: 0.037
330: 0.033

[SiH3]OCCCl:

Si1-O2-C3-C4 angle (degrees): relative energy (eV)
0: 0.096
30: 0.070
60: 0.036
90: 0.000
120: 0.023
150: 0.027
180: 0.033
210: 0.027
240: 0.023
270: 0.000
300: 0.036
330: 0.070

C=CCCl:

C1-C2-C3-Cl4 angle (degrees): relative energy (eV)
0: 0.018
30: 0.064
60: 0.115
90: 0.046
120: 0.000
150: 0.050
180: 0.113
210: 0.050
240: 0.000
270: 0.046
300: 0.115
330: 0.064

CS(=O)(=O)[C@@H]1CC=CC(=O)C1:

C1-S2-C5-C6 angle (degrees): relative energy (eV)
0: 0.238
30: 0.157
60: 0.057
90: 0.091
120: 0.195
150: 0.105
180: 0.000
210: 0.041
240: 0.141
270: 0.084
300: 0.033
330: 0.123

C[C@@H](F)C=O:

C1-C2-C4-O5 angle (degrees): relative energy (eV)
0: 0.064
30: 0.011
60: 0.000
90: 0.014
120: 0.061
150: 0.136
180: 0.184
210: 0.129
240: 0.080
270: 0.113
300: 0.172
330: 0.147

CBc1ccc(C#N)cc1:

C1-B2-C3-C4 angle (degrees): relative energy (eV)
0: 0.012
30: 0.030
60: 0.152
90: 0.266
120: 0.146
150: 0.029
180: 0.012
210: 0.029
240: 0.146
270: 0.266
300: 0.152
330: 0.030